**Computed bond strengths (isolated molecules, 298.15 K, ±0.019 eV)**

N#CCC(O)C#N:

bond: radicals formed; bond dissociation enthalpy (eV)
- C-C: [C]#N + [CH2]C(O)C#N; 5.170
- C-C: N#CC[CH]O + [C]#N; 4.818
- O-H: N#CCC([O])C#N + [H]; 4.773
- C-H: N#C[CH]C(O)C#N + [H]; 4.178
- C-H: N#CC[C](O)C#N + [H]; 3.788
- C-O: N#C[CH]CC#N + [OH]; 3.719
- C-C: [CH2]C#N + N#C[CH]O; 2.972

N#CCCC(F)(F)F:

- C-F: N#CCC[C](F)F + [F]; 5.522
- C-C: [C]#N + [CH2]CC(F)(F)F; 5.183
- C-H: N#CC[CH]C(F)(F)F + [H]; 4.496
- C-C: [CH2]CC#N + F[C](F)F; 4.359
- C-H: N#C[CH]CC(F)(F)F + [H]; 4.081
- C-C: [CH2]C#N + [CH2]C(F)(F)F; 3.668

N#CCCC1CO1:

- C-C: [C]#N + [CH2]CC1CO1; 5.259
- C-H: N#CCCC1[CH]O1 + [H]; 4.504
- C-H: N#CCC[C]1CO1 + [H]; 4.473
- C-H: N#CC[CH]C1CO1 + [H]; 4.264
- C-C: [CH2]CC#N + [CH]1CO1; 4.225
- C-H: N#C[CH]CC1CO1 + [H]; 4.057
- C-C: [CH2]C#N + [CH2]C1CO1; 3.522